**Enthalpies of isomers, computed (gas phase, 298.15 K)**

C12H17NO2S (±0.03 eV)

| isomer | enthalpy above the lowest of these (eV) |
| --- | --- |
| CCc1cccc(S(=O)(=O)NCC2CC2)c1 | 1.089 |
| O=S(=O)(NC1CCCCC1)c1ccccc1 | 0.000 |

C6H14N2O (±0.018 eV)

| isomer | enthalpy above the lowest of these (eV) |
| --- | --- |
| NC[C@H]1CCC[C@@H](N)O1 | 0.430 |
| CCCC(=O)NCCN | 0.000 |

C9H13NS (±0.02 eV)

| isomer | enthalpy above the lowest of these (eV) |
| --- | --- |
| C#CN1CSCC[C@H]2CC[C@@H]21 | 3.120 |
| CC(C)(C)c1ncccc1S | 0.243 |
| CC(C)(C)c1ccnc(S)c1 | 0.000 |

C13H12O3 (±0.011 eV)

| isomer | enthalpy above the lowest of these (eV) |
| --- | --- |
| CC#C/C=C\C(=O)OCOc1ccccc1 | 0.023 |
| CC#C/C=C/C(=O)OCOc1ccccc1 | 0.000 |

C13H23BrN4 (±0.03 eV)

| isomer | enthalpy above the lowest of these (eV) |
| --- | --- |
| C[C@H](c1nnnn1C(C)(C)C)[C@H]1CCCC[C@H]1Br | 0.393 |
| C[C@H]1CC[C@H](CN)C[C@@H](NCc2ncc[nH]2)[C@@H]1Br | 0.000 |

C12H13F3 (±0.011 eV)

| isomer | enthalpy above the lowest of these (eV) |
| --- | --- |
| CC(C)c1cccc(/C=C\C(F)(F)F)c1 | 0.168 |
| CC(C)c1cccc(/C=C/C(F)(F)F)c1 | 0.000 |

C12H12N2O (±0.011 eV)

| isomer | enthalpy above the lowest of these (eV) |
| --- | --- |
| C=C[C@H](C#N)N/C=C/Oc1ccccc1 | 0.074 |
| C=C[C@H](C#N)N/C=C\Oc1ccccc1 | 0.000 |

C6H9NO2 (±0.018 eV)

| isomer | enthalpy above the lowest of these (eV) |
| --- | --- |
| COc1ccc(OC)[nH]1 | 0.870 |
| COCc1ccc(O)[nH]1 | 0.410 |
| OCc1ccc(CO)[nH]1 | 0.000 |